**Calculated reaction enthalpies from bond strengths (gas phase, 298.15 K, bond dissociation enthalpies in kJ/mol, ±3 kJ/mol)**

NCOC(=O)c1cccc([N+](=O)[O-])c1 + methane (C) → Cc1cccc(C(=O)OCN)c1 + O=[NH+][O-]; broken C-N in NCOC(=O)c1cccc([N+](=O)[O-])c1 305, C-H in methane (C) 438; formed C-C in Cc1cccc(C(=O)OCN)c1 427, N-H in O=[NH+][O-] 294; ΔH 743 - 721 = 22 kJ/mol